Reaction energies, computed (isolated molecules, 298.15 K, ±3 kJ/mol)

{"reaction": "COc1ncccc1S + ClCl ⇌ Sc1cccnc1OCCl + Cl", "type": "chlorination of a saturated carbon", "delta_h_kj_per_mol": -122}
{"reaction": "COc1ncccc1SC + ClCl ⇌ CSc1cccnc1OCCl + Cl", "type": "chlorination of a saturated carbon", "delta_h_kj_per_mol": -124}